Conformers (calculated, gas phase, atoms numbered as in the SMILES, hydrogens last, machine-learned potential, ±0.1 kcal/mol)

**COc1cnc(/N=N/[C@@]2([C@@H](N)/C=N/O)C[C@H](SC)N2CCl)nc1**

| conformer | shape | energy above the lowest (kcal/mol) |
| --- | --- | --- |
| 1 | C1-O2-C3-C4 -179°; N5-C6-N7-N8 -40°; N7-N8-C9-C10 3°; N8-C9-C10-N11 71°; C9-C10-N11-H29 149° | 0.00 |
| 2 | C1-O2-C3-C4 1°; N5-C6-N7-N8 -42°; N7-N8-C9-C10 -111°; N8-C9-C10-N11 -60°; C9-C10-N11-H29 -65° | 0.46 |
| 3 | C1-O2-C3-C4 1°; N5-C6-N7-N8 -139°; N7-N8-C9-C10 -8°; N8-C9-C10-N11 169°; C9-C10-N11-H29 65° | 2.19 |
| 4 | C1-O2-C3-C4 -180°; N5-C6-N7-N8 -146°; N7-N8-C9-C10 6°; N8-C9-C10-N11 -66°; C9-C10-N11-H29 79°; hydrogen bond N11-H···N7 2.29 Å | 2.60 |
| 5 | C1-O2-C3-C4 -179°; N5-C6-N7-N8 40°; N7-N8-C9-C10 2°; N8-C9-C10-N11 73°; C9-C10-N11-H29 173° | 2.81 |

**COc1cnc(/N=N/[C@@]2([C@@H](N)/C=N\O)C[C@@H](SC)N2CCl)nc1**

| conformer | shape | energy above the lowest (kcal/mol) |
| --- | --- | --- |
| 1 | C1-O2-C3-C4 -180°; N5-C6-N7-N8 -133°; N7-N8-C9-C10 113°; N8-C9-C10-N11 -60°; C9-C10-N11-H29 48° | 0.00 |
| 2 | C1-O2-C3-C4 0°; N5-C6-N7-N8 -135°; N7-N8-C9-C10 -92°; N8-C9-C10-N11 -52°; C9-C10-N11-H29 -84° | 3.09 |
| 3 | C1-O2-C3-C4 0°; N5-C6-N7-N8 137°; N7-N8-C9-C10 -103°; N8-C9-C10-N11 -53°; C9-C10-N11-H29 68° | 3.26 |
| 4 | C1-O2-C3-C4 180°; N5-C6-N7-N8 46°; N7-N8-C9-C10 123°; N8-C9-C10-N11 58°; C9-C10-N11-H29 59° | 7.68 |
| 5 | C1-O2-C3-C4 -1°; N5-C6-N7-N8 -152°; N7-N8-C9-C10 -115°; N8-C9-C10-N11 -54°; C9-C10-N11-H29 57° | 9.31 |